**Geometry of C#C[C@@H]1C[C@@H]1c1ccc(Cl)cc1, C11H9Cl (computed, gas phase, Å, at the energy minimum)**

Rotational constants (GHz): 1.872, 0.434, 0.397

21
C11H9Cl
H 0.17 2.02 -0.81
C -0.07 1.01 -1.11
H 0.06 1.73 2.82
C -0.92 0.59 1.20
C -0.08 -0.70 -2.79
H -1.34 -1.88 0.12
H -0.25 -1.27 2.19
C -0.91 -1.18 -0.59
C 0.20 0.60 -2.41
H -1.75 1.27 1.28
C 2.70 0.50 1.37
H 0.64 1.28 -3.13
C 1.57 0.67 1.75
Cl 0.26 -1.22 -4.40
H -0.86 -2.61 -2.20
H -1.39 -0.26 3.20
C -0.62 0.12 -0.18
C -0.64 -1.60 -1.89
H 3.70 0.34 1.04
C 0.21 0.89 2.17
C -0.69 -0.30 2.38